Geometry (calculated, gas phase, Å, at the energy minimum):

**O=C(CC(=O)B(O)O)B(O)O, C3H6B2O6**

17
C3H6B2O6
H 0.7709 -1.7007 -0.3797
H -0.6690 1.8205 -1.2059
H -1.1591 -3.0144 2.2752
H -2.8957 -0.1723 1.5750
H 3.1119 2.0986 -0.6521
H 0.1024 -0.7540 -1.7390
O 0.0855 2.3959 -1.3978
C 0.3595 -0.7396 -0.6762
O -0.7704 -2.5137 1.5537
O -2.5578 -1.0012 1.9304
O 2.5001 0.0206 0.0152
C -0.9104 -0.4361 0.0811
B -1.4454 -1.3805 1.2703
O 2.3766 2.6155 -0.9963
B 1.2513 1.8703 -0.9854
C 1.4334 0.3355 -0.4819
O -1.5839 0.5556 -0.1865

Rotational constants (GHz): 2.034, 0.605, 0.501

**O=C(CC(=O)B(O)O)Cc1ccccc1, C10H11BO4**

26
C10H11BO4
H 1.4718 -0.7373 3.3885
H -0.7249 0.7564 -2.9311
O 1.8835 -1.0999 -0.7194
H -1.1811 1.7646 0.0537
C -0.9414 -0.1026 1.0929
C -2.0434 -0.7819 0.3121
O 0.1202 1.2223 -2.9613
C -0.6044 1.2191 0.7906
O 2.2628 1.3113 -2.0426
H -0.4320 -1.8276 2.2597
H 2.0655 1.6012 2.8406
H -0.4176 -1.9435 -2.4657
C -0.3317 -1.5853 -1.4378
C 0.8901 -0.1857 2.6640
C 0.9251 -0.7117 -1.3639
O -2.1359 -0.1291 -1.9805
H 0.7325 2.8503 1.1693
C 1.2241 1.1279 2.3552
H -2.1866 -1.7988 0.6776
H -2.9831 -0.2368 0.3692
H -0.1942 -2.4239 -0.7579
C -0.1853 -0.7989 2.0312
B 1.0723 0.6890 -2.1731
C -1.5899 -0.8029 -1.1279
C 0.4738 1.8311 1.4185
H 2.8297 0.7927 -1.4619

Rotational constants (GHz): 0.801, 0.585, 0.460

**O=C(CC(=O)C(F)(F)F)c1ccccc1, C10H7F3O2**

22
C10H7F3O2
C -2.7921 0.1711 1.8225
H -3.1179 1.9841 2.9273
H -3.7473 -0.2570 2.0902
H -0.9361 2.9674 2.3124
F 2.8152 -0.0577 -3.4481
H 2.1750 -0.0706 0.3604
O -0.0800 -1.8936 -0.5959
C -0.6819 0.0125 0.6672
C 0.2265 -0.7926 -0.1919
H -2.1715 -1.5178 0.6353
H 0.6215 1.7172 0.8808
C -1.2100 1.9873 1.9498
O 3.1286 -1.9685 -1.0708
C -1.9191 -0.5372 1.0119
C 2.0323 -1.0309 -2.9576
C -0.3318 1.2780 1.1384
C 2.3232 -1.1646 -1.4480
C 1.5886 -0.2061 -0.5475
F 2.2864 -2.1439 -3.6142
F 0.7674 -0.6740 -3.1846
C -2.4374 1.4336 2.2933
H 1.4603 0.7633 -1.0310

Rotational constants (GHz): 1.565, 0.280, 0.273